# Tautomers, calculated (isolated molecules, 298.15 K, machine-learned potential, ±3 kJ/mol)

tautomer A	tautomer B	ΔH (A to B) (kJ/mol)	ΔG (A to B) (kJ/mol)	B at equilibrium (%)
C#Cc1cccc(C=CC[N+](=O)[O-])c1	C#Cc1cccc(C=CC=[N+]([O-])O)c1	21	22	<1
C=CCC=Cc1cccc(C(N)=O)c1	C=CCC=Cc1cccc(C(=N)O)c1	48	49	<1
C=Cc1cccc(C=CCC(C)=O)c1	C=Cc1cccc(CC=CC(C)=O)c1	1	3	24
C=Cc1cccc(C=CCC(C)=O)c1	C=Cc1cccc(C=CCC(=C)O)c1	47	49	<1
C=Cc1cccc(C=CCC(C)=O)c1	C=Cc1cccc(CC=CC(=C)O)c1	44	48	<1
C=Cc1cccc(C=CCC(C)=O)c1	C=Cc1cccc(C=CC=C(C)O)c1	20	21	<1